Calculated electron affinities of radicals (isolated molecules, 298.15 K, from a machine-learned potential, ±2 kJ/mol)

radical                           anion                              electron affinity (kJ/mol)
CC(C)C1[CH]C(=O)N(CO)CC1          CC(C)C1[CH-]C(=O)N(CO)CC1          172
CC(=O)[CH]C=Cc1cccc(C(C)(C)C)c1   CC(=O)[CH-]C=Cc1cccc(C(C)(C)C)c1   191
[CH2]C(=O)CC=Cc1cccc(C(C)(C)C)c1  [CH2-]C(=O)CC=Cc1cccc(C(C)(C)C)c1  218
CC(C)C1CCN(C[O])C(=O)C1           CC(C)C1CCN(C[O-])C(=O)C1           236
O=Cc1cncc([S])c1                  O=Cc1cncc([S-])c1                  285